# Tautomers, computed (isolated molecules, 298.15 K, from a machine-learned potential, ±0.4 kcal/mol)

| tautomer A | tautomer B | ΔH (A to B) (kcal/mol) | ΔG (A to B) (kcal/mol) |
| --- | --- | --- | --- |
| C#CC=C(O)C=CC | C#CCC(=O)CC=C | 3.3 | 2.7 |
| C#CCC(O)=CC=C | C#CCC(=O)CC=C | -5.2 | -5.8 |
| C#CCC(=O)C=CC | C#CCC(=O)CC=C | 4.1 | 3.9 |
| C#CC=C(O)CC=C | C#CCC(=O)CC=C | -2.4 | -2.9 |
| CCN=C(O)C(N)N | CCNC(=O)C(N)N | -13.3 | -13.7 |
| CCNC(O)C(=N)N | CCNC(=O)C(N)N | -11.8 | -12.2 |
| CCNC(O)=C(N)N | CCNC(=O)C(N)N | -25.6 | -25.7 |
| C#CCCC(N=O)[N+](=O)[O-] | C#CCCC(=NO)[N+](=O)[O-] | -13.6 | -13.1 |
| CC#CC=CN(C)C=C(O)OC | CC#CC=CN(C)CC(=O)OC | -23.6 | -23.4 |